Isomers (calculated, isolated molecules, 298.15 K, from a machine-learned potential, ±3 kJ/mol)

C10H13N3:

{"isomer": "NCc1ccc2c(CN)c[nH]c2c1", "relative_enthalpy_kj_per_mol": 0}
{"isomer": "NN[C@@H]1CN1/C=C\\c1ccccc1", "relative_enthalpy_kj_per_mol": 257}

C16H20N6OS:

{"isomer": "CS[C@@]1(Cc2nc(C#N)c([C@@H](C)c3cccnn3)[nH]2)CCNCO1", "relative_enthalpy_kj_per_mol": 0}
{"isomer": "C#CC[C@@H](c1nnn[nH]1)[C@H]1CC[C@@](OCc2ccnnc2)(SC)C1", "relative_enthalpy_kj_per_mol": 316}